Heats of reaction, calculated (gas phase, 298.15 K, ±0.8 kcal/mol)

reaction	type	heat of reaction (kcal/mol)
O=C(Cc1ccc(F)cc1)NO + C (methane) -> CC(=O)NO + Cc1ccc(F)cc1	exchange of groups with methane	2.4
O=C(Cc1ccc(F)cc1)NO + O (water) -> NO (hydroxylamine) + O=C(O)Cc1ccc(F)cc1	hydrolysis of the C(=O)-N bond	4.1
O=C(Cc1ccc(F)cc1)NO + ClCl (chlorine) -> O=C(Cc1ccc(F)cc1Cl)NO + Cl (hydrogen chloride)	chlorination of the aromatic ring	-28.9
O=C(Cc1ccc(F)cc1)NO + ClCl (chlorine) -> O=C(NO)C(Cl)c1ccc(F)cc1 + Cl (hydrogen chloride)	chlorination of a saturated carbon	-26.1
O=C(Cc1ccc(F)cc1)NO + O[N+](=O)[O-] (nitric acid) -> O=C(Cc1ccc(F)cc1[N+](=O)[O-])NO + O (water)	nitration of the aromatic ring with nitric acid	-27.8
O=C(Cc1ccc(F)cc1)NO + ClCl (chlorine) -> O=C(Cc1ccc(F)c(Cl)c1)NO + Cl (hydrogen chloride)	chlorination of the aromatic ring	-26.2
O=C(Cc1ccc(F)cc1)NO + C (methane) -> CCc1ccc(F)cc1 + O=CNO	exchange of groups with methane	9.7
O=C(Cc1ccc(F)cc1)NO + O[N+](=O)[O-] (nitric acid) -> O=C(Cc1ccc(F)c([N+](=O)[O-])c1)NO + O (water)	nitration of the aromatic ring with nitric acid	-22.2
FCC=Cc1cccc(C2CC2)c1 + O (water) -> OC(CF)Cc1cccc(C2CC2)c1	addition of water to the C=C bond	-10.1
FCC=Cc1cccc(C2CC2)c1 + Cl (hydrogen chloride) -> FCCC(Cl)c1cccc(C2CC2)c1	addition of hydrogen chloride to the C=C bond	-13.6
FCC=Cc1cccc(C2CC2)c1 + ClCl (chlorine) -> FCC=Cc1cccc(C2CC2Cl)c1 + Cl (hydrogen chloride)	chlorination of a saturated carbon	-27.4
FCC=Cc1cccc(C2CC2)c1 + Cl (hydrogen chloride) -> FCC(Cl)Cc1cccc(C2CC2)c1	addition of hydrogen chloride to the C=C bond	-13.5
FCC=Cc1cccc(C2CC2)c1 + O (water) -> OC(CCF)c1cccc(C2CC2)c1	addition of water to the C=C bond	-8.4
FCC=Cc1cccc(C2CC2)c1 + O[N+](=O)[O-] (nitric acid) -> O=[N+]([O-])c1c(C=CCF)cccc1C1CC1 + O (water)	nitration of the aromatic ring with nitric acid	-25.9
FCC=Cc1cccc(C2CC2)c1 + C (methane) -> C=CCF + Cc1cccc(C2CC2)c1	exchange of groups with methane	7.1
FCC=Cc1cccc(C2CC2)c1 + Br (hydrogen bromide) -> FCCC(Br)c1cccc(C2CC2)c1	addition of hydrogen bromide to the C=C bond	-16.0
CC(C)(C)C(C)(C)c1ncon1 + ClCl (chlorine) -> CC(C)(C)C(C)(C)c1noc(Cl)n1 + Cl (hydrogen chloride)	chlorination of the aromatic ring	-25.7
CC(C)(C)C(C)(C)c1ncon1 + ClCl (chlorine) -> CC(C)(C)C(C)(CCl)c1ncon1 + Cl (hydrogen chloride)	chlorination of a saturated carbon	-27.6
CC(C)(C)C(C)(C)c1ncon1 + C (methane) -> CC (ethane) + CC(c1ncon1)C(C)(C)C	exchange of groups with methane	1.8
CC(C)(C)C(C)(C)c1ncon1 + ClCl (chlorine) -> CC(C)(CCl)C(C)(C)c1ncon1 + Cl (hydrogen chloride)	chlorination of a saturated carbon	-27.5
CC(C)(C)C(C)(C)c1ncon1 + O[N+](=O)[O-] (nitric acid) -> CC(C)(C)C(C)(C)c1noc([N+](=O)[O-])n1 + O (water)	nitration of the aromatic ring with nitric acid	-16.3
CC(C)c1cnc(P(C)C)c(Cl)n1 + ClCl (chlorine) -> CC(C)c1nc(Cl)c(P(C)C)nc1Cl + Cl (hydrogen chloride)	chlorination of the aromatic ring	-29.5
CC(C)c1cnc(P(C)C)c(Cl)n1 + ClCl (chlorine) -> CP(C)c1ncc(C(C)(C)Cl)nc1Cl + Cl (hydrogen chloride)	chlorination of a saturated carbon	-30.5
CC(C)c1cnc(P(C)C)c(Cl)n1 + O[N+](=O)[O-] (nitric acid) -> CC(C)c1nc(Cl)c(P(C)C)nc1[N+](=O)[O-] + O (water)	nitration of the aromatic ring with nitric acid	-25.3
CC(C)c1cnc(P(C)C)c(Cl)n1 + ClCl (chlorine) -> CC(C)c1cnc(P(C)CCl)c(Cl)n1 + Cl (hydrogen chloride)	chlorination of a saturated carbon	-27.0
C=Cc1cc(Cc2ccccc2)[nH]n1 + Cl (hydrogen chloride) -> ClCCc1cc(Cc2ccccc2)[nH]n1	addition of hydrogen chloride to the C=C bond	-12.5
C=Cc1cc(Cc2ccccc2)[nH]n1 + Cl (hydrogen chloride) -> CC(Cl)c1cc(Cc2ccccc2)[nH]n1	addition of hydrogen chloride to the C=C bond	-14.0
C=Cc1cc(Cc2ccccc2)[nH]n1 + C (methane) -> C=Cc1cc(C)[nH]n1 + Cc1ccccc1 (toluene)	exchange of groups with methane	2.8
C=Cc1cc(Cc2ccccc2)[nH]n1 + O (water) -> CC(O)c1cc(Cc2ccccc2)[nH]n1	addition of water to the C=C bond	-9.8
C=Cc1cc(Cc2ccccc2)[nH]n1 + ClCl (chlorine) -> C=Cc1cc(C(Cl)c2ccccc2)[nH]n1 + Cl (hydrogen chloride)	chlorination of a saturated carbon	-27.9
C=Cc1cc(Cc2ccccc2)[nH]n1 + O (water) -> OCCc1cc(Cc2ccccc2)[nH]n1	addition of water to the C=C bond	-8.7
C=Cc1cc(Cc2ccccc2)[nH]n1 + C=CC=C (1,3-butadiene) -> C1=CCC(c2cc(Cc3ccccc3)[nH]n2)CC1	Diels-Alder reaction with 1,3-butadiene	-37.2
C=Cc1cc(Cc2ccccc2)[nH]n1 + O[N+](=O)[O-] (nitric acid) -> C=Cc1cc(Cc2cccc([N+](=O)[O-])c2)[nH]n1 + O (water)	nitration of the aromatic ring with nitric acid	-30.0
C#CCCC(O)CC(=O)O + CN (methylamine) -> C#CCCC(O)CC(=O)NC + O (water)	condensation of the acid with methylamine	-6.1
C#CCCC(O)CC(=O)O + [H][H] (hydrogen) -> C=CCCC(O)CC(=O)O	hydrogenation of the C#C bond to C=C	-39.4
C#CCCC(O)CC(=O)O -> C#CCCC(C)O + O=C=O (carbon dioxide)	loss of carbon dioxide	-4.6
C#CCCC(O)CC(=O)O -> C#CCC=CCC(=O)O + O (water)	loss of water	14.5
C#CCCC(O)CC(=O)O + CO (methanol) -> C#CCCC(O)CC(=O)OC + O (water)	esterification with methanol	-4.7
C#CCCC(O)CC(=O)O + ClCl (chlorine) -> C#CCCC(O)(Cl)CC(=O)O + Cl (hydrogen chloride)	chlorination of a saturated carbon	-34.0
C#CCCC(O)CC(=O)O + ClCl (chlorine) -> C#CC(Cl)CC(O)CC(=O)O + Cl (hydrogen chloride)	chlorination of a saturated carbon	-25.0
C#CCCC(O)CC(=O)O + C (methane) -> C#CCCC(C)O + CC(=O)O (acetic acid)	exchange of groups with methane	4.5